Heats of reaction, calculated (isolated molecules, 298.15 K, machine-learned potential, ±3 kJ/mol)

reaction	type	ΔH (kJ/mol)	Gibbs energy of reaction (kJ/mol)	log10 K
COc1nonc1F + ClCl (chlorine) → Fc1nonc1OCCl + Cl (hydrogen chloride)	chlorination of a saturated carbon	-113	-110	19.3
C#CCC(=O)N(C)CSC + ClCl (chlorine) → C#CCC(=O)N(C)CSCCl + Cl (hydrogen chloride)	chlorination of a saturated carbon	-112	-108	18.8
C=CCNC=C[N+](=O)[O-] + [H][H] (hydrogen) → C=CCNCC[N+](=O)[O-]	hydrogenation of the C=C bond	-75	-40	7.1
O=C(O)c1ccco1 (2-carboxyfuran) + ClCl (chlorine) → O=C(O)c1occc1Cl + Cl (hydrogen chloride)	chlorination of the aromatic ring	-102	-100	17.5
C=CCOC(=O)C(O)C(F)(F)F + Br (hydrogen bromide) → O=C(OCCCBr)C(O)C(F)(F)F	addition of hydrogen bromide to the C=C bond	-78	-30	5.3
CC(C)(C)C1C=CNC=C1 + [H][H] (hydrogen) → CC(C)(C)C1C=CNCC1	hydrogenation of the C=C bond	-86	-49	8.7
Cc1ccc(C(=O)Cc2ccc(F)cc2)cc1 + ClCl (chlorine) → Cc1ccc(C(=O)Cc2ccc(F)cc2Cl)cc1 + Cl (hydrogen chloride)	chlorination of the aromatic ring	-122	-119	20.8
NC(=O)c1cncs1 + ClCl (chlorine) → NC(=O)c1scnc1Cl + Cl (hydrogen chloride)	chlorination of the aromatic ring	-120	-117	20.6